**Calculated geometry and vibrations (gas phase, Å, at the energy minimum)**

C[C@@H]1CCC[C@H](CO)C1, C8H16O

Harmonic vibrations (cm^-1): 91, 138, 157, 202, 238, 267, 288, 303, 356, 408, 437, 440, 494, 578, 788, 836, 859, 863, 918, 948, 955, 996, 1005, 1051, 1070, 1090, 1097, 1122, 1149, 1165, 1189, 1222, 1258, 1279, 1300, 1302, 1332, 1343, 1366, 1384, 1386, 1391, 1403, 1410, 1414, 1427, 1483, 1487, 1494, 1504, 1505, 1506, 1512, 2991, 2994, 2998, 3000, 3011, 3019, 3024, 3026, 3052, 3059, 3066, 3078, 3093, 3099, 3107, 3853
Zero-point energy: 145.4 kcal/mol
Entropy at 298.15 K (vibrations below 60 cm^-1 counted as 60): 394.9 J/(mol K)
Rotational constants (GHz): 2.896, 0.989, 0.782

25
C[C@@H]1CCC[C@H](CO)C1
C -0.40 -2.33 1.01
H -0.88 2.05 -0.02
H 1.70 0.71 -0.91
H 0.51 -2.69 1.49
H 2.04 3.00 -0.01
H 0.05 0.29 1.61
H -0.36 0.16 -2.37
C -0.22 1.62 -0.80
H -1.84 -3.21 0.05
H 1.13 2.57 1.44
H 1.59 -0.49 1.24
H 2.68 1.79 1.10
C -1.32 -0.63 -0.62
C 1.77 2.17 0.64
C 1.04 1.08 -0.13
C -0.07 -1.20 0.05
C -0.98 0.53 -1.54
H 0.04 2.44 -1.47
H 0.59 -1.61 -0.72
C 0.68 -0.09 0.79
O -0.97 -3.46 0.39
H -1.89 0.93 -1.99
H -1.83 -1.41 -1.19
H -2.01 -0.29 0.16
H -1.06 -1.95 1.81

C[C@@H]1CCC[C@@H](S(C)(=O)=O)C1, C8H16O2S

Harmonic vibrations (cm^-1): 48, 91, 152, 158, 203, 210, 229, 264, 285, 312, 348, 373, 395, 460, 472, 507, 535, 608, 759, 767, 804, 855, 866, 891, 914, 961, 966, 982, 990, 1019, 1061, 1076, 1084, 1121, 1164, 1176, 1185, 1221, 1256, 1288, 1307, 1332, 1350, 1354, 1364, 1369, 1381, 1385, 1396, 1403, 1421, 1461, 1467, 1488, 1493, 1496, 1507, 1514, 1516, 3022, 3034, 3035, 3038, 3040, 3046, 3053, 3063, 3074, 3084, 3094, 3102, 3111, 3113, 3166, 3181
Zero-point energy: 149.1 kcal/mol
Entropy at 298.15 K (vibrations below 60 cm^-1 counted as 60): 438.6 J/(mol K)
Rotational constants (GHz): 1.781, 0.641, 0.571

27
C[C@@H]1CCC[C@@H](S(C)(=O)=O)C1
H -0.91 -0.49 -1.74
O -2.97 0.75 -0.41
H 2.79 0.28 -1.66
H 1.25 0.83 -2.32
C 1.90 -1.87 -0.25
O -2.77 -1.33 0.93
H 1.89 -1.42 0.75
H 2.94 -1.97 -0.55
H 2.04 0.86 0.63
H -0.13 1.96 1.00
H -2.21 1.97 1.95
H -3.55 0.88 2.40
H -0.54 1.82 -0.71
C -0.58 -0.05 0.32
C -0.36 -0.93 -0.90
H -0.16 -0.52 1.21
C 1.49 1.25 -0.23
H -1.89 0.48 2.91
C 1.12 -1.04 -1.26
H 1.88 2.25 -0.42
C 0.01 1.35 0.11
C 1.72 0.36 -1.45
H -0.78 -1.92 -0.72
H 1.18 -1.56 -2.22
H 1.48 -2.87 -0.16
C -2.50 0.94 2.13
S -2.34 0.00 0.64

C[C@@H]1CCC[C@H](S(C)(=O)=O)C1, C8H16O2S

Harmonic vibrations (cm^-1): 45, 96, 141, 158, 199, 228, 241, 249, 280, 300, 329, 374, 414, 440, 459, 499, 526, 547, 757, 784, 812, 862, 874, 898, 920, 960, 966, 983, 997, 1002, 1065, 1096, 1116, 1124, 1166, 1175, 1189, 1232, 1265, 1291, 1304, 1318, 1341, 1349, 1358, 1366, 1382, 1388, 1392, 1406, 1416, 1461, 1467, 1488, 1493, 1497, 1505, 1507, 1512, 2998, 3015, 3024, 3030, 3032, 3040, 3045, 3063, 3073, 3082, 3095, 3100, 3106, 3112, 3166, 3180
Zero-point energy: 148.9 kcal/mol
Entropy at 298.15 K (vibrations below 60 cm^-1 counted as 60): 440.2 J/(mol K)
Rotational constants (GHz): 1.751, 0.627, 0.526

27
C[C@@H]1CCC[C@H](S(C)(=O)=O)C1
C -1.46 -1.19 3.04
H 0.79 3.15 -1.70
C 1.14 -0.31 -1.80
H 1.28 -2.39 -1.26
S -1.69 0.04 1.78
O -1.69 1.32 2.44
C 0.89 2.17 -2.18
H 2.09 -1.30 -0.15
H 1.78 2.18 -2.80
H 1.84 1.24 -0.50
C -0.21 -0.06 0.79
H 0.02 2.02 -2.82
H -1.16 0.91 -0.87
H -0.53 -1.00 3.56
H -1.49 -2.18 2.59
C -0.27 1.06 -0.25
C 0.97 1.06 -1.14
H 0.04 -2.21 0.87
C -0.04 -1.42 0.12
H 0.29 -0.48 -2.47
O -2.81 -0.36 0.98
H -2.30 -1.06 3.71
H 2.04 -0.31 -2.41
H 0.61 0.14 1.48
H -0.38 2.03 0.25
H -0.93 -1.63 -0.47
C 1.20 -1.43 -0.77

CC[C@@H]1CCC[C@@H](C(=O)O)C1, C9H16O2

Harmonic vibrations (cm^-1): 37, 71, 95, 122, 205, 216, 253, 286, 346, 352, 412, 433, 454, 508, 564, 581, 661, 741, 769, 805, 809, 875, 892, 909, 935, 955, 1000, 1037, 1062, 1066, 1095, 1127, 1142, 1150, 1157, 1196, 1225, 1261, 1285, 1299, 1318, 1327, 1337, 1349, 1376, 1383, 1385, 1395, 1414, 1417, 1421, 1480, 1487, 1495, 1497, 1506, 1508, 1516, 1807, 3002, 3011, 3015, 3018, 3029, 3032, 3039, 3042, 3054, 3068, 3079, 3103, 3110, 3112, 3119, 3771
Zero-point energy: 152.1 kcal/mol
Entropy at 298.15 K (vibrations below 60 cm^-1 counted as 60): 432.7 J/(mol K)
Rotational constants (GHz): 1.643, 0.809, 0.629

27
CC[C@@H]1CCC[C@@H](C(=O)O)C1
H -0.40 -1.22 2.72
C -0.96 0.84 2.94
H 0.95 -0.11 2.63
H -0.62 1.84 2.66
H -2.00 0.74 2.61
H 1.18 -2.48 -1.57
C -0.09 -0.25 2.33
H -0.95 0.78 4.03
H 1.40 1.14 0.51
C 0.62 -1.53 0.29
C 1.18 -0.34 -1.85
H 0.91 1.78 -1.76
O -0.98 0.76 -3.29
H 1.66 -1.46 0.63
O -2.00 1.18 -1.34
C -0.15 -0.32 0.80
H -0.42 -1.76 -1.58
H -0.23 1.82 0.46
C 0.61 -1.61 -1.23
H -1.20 -0.43 0.51
C -0.98 0.96 -1.95
C 0.41 0.89 -1.37
C 0.38 0.97 0.16
H 0.21 -2.44 0.72
H 2.22 -0.23 -1.54
H -1.90 0.85 -3.57
H 1.17 -0.39 -2.94

CC[C@@H]1CCC[C@H](C(=O)O)C1, C9H16O2

Harmonic vibrations (cm^-1): 30, 75, 114, 124, 144, 230, 240, 265, 317, 362, 379, 429, 459, 486, 513, 599, 651, 741, 784, 807, 844, 880, 895, 919, 948, 964, 1004, 1034, 1062, 1074, 1095, 1125, 1133, 1147, 1177, 1197, 1240, 1264, 1284, 1300, 1308, 1321, 1329, 1358, 1372, 1378, 1385, 1394, 1406, 1419, 1428, 1486, 1490, 1496, 1497, 1507, 1510, 1516, 1812, 2985, 3008, 3012, 3020, 3022, 3035, 3038, 3046, 3057, 3068, 3081, 3094, 3098, 3110, 3120, 3773
Zero-point energy: 152.0 kcal/mol
Entropy at 298.15 K (vibrations below 60 cm^-1 counted as 60): 436.5 J/(mol K)
Rotational constants (GHz): 1.530, 0.732, 0.535

27
CC[C@@H]1CCC[C@H](C(=O)O)C1
C 0.27 1.33 -0.80
H -0.69 -1.52 2.10
H -1.60 0.57 -0.03
H 1.62 -0.84 1.33
H 1.67 -2.20 0.22
H -0.35 -1.37 -0.92
H 2.32 1.79 -1.27
C 2.18 -0.29 -0.66
C -0.12 -1.01 0.09
C -0.53 0.46 0.18
C -2.39 -1.93 0.85
H -2.61 -2.25 -0.17
H -2.87 -2.64 1.53
C 1.77 1.18 -0.56
H 0.02 1.01 -1.81
H -1.61 3.89 -1.00
H -2.86 -0.96 1.00
H 2.00 1.56 0.43
O 0.47 3.65 -0.15
H -0.49 -2.89 1.04
H -0.36 0.81 1.20
H 2.01 -0.64 -1.68
C -0.16 2.76 -0.66
C 1.38 -1.15 0.31
O -1.41 2.96 -1.16
H 3.25 -0.39 -0.47
C -0.89 -1.88 1.09

CC[C@@H]1CCC[C@@H](C(C)(C)C)C1, C12H24

Harmonic vibrations (cm^-1): 22, 53, 100, 150, 183, 218, 244, 253, 265, 269, 286, 308, 331, 338, 377, 403, 420, 443, 479, 486, 523, 615, 764, 769, 810, 828, 866, 892, 914, 940, 947, 949, 956, 963, 995, 1027, 1040, 1045, 1073, 1081, 1084, 1094, 1122, 1164, 1184, 1210, 1229, 1261, 1275, 1283, 1304, 1308, 1316, 1340, 1344, 1374, 1378, 1383, 1390, 1400, 1401, 1405, 1413, 1416, 1429, 1485, 1487, 1489, 1492, 1497, 1498, 1499, 1506, 1509, 1513, 1517, 1520, 1528, 2985, 3003, 3017, 3018, 3023, 3026, 3027, 3028, 3032, 3033, 3034, 3063, 3070, 3077, 3088, 3092, 3093, 3097, 3102, 3107, 3112, 3114, 3117, 3118
Zero-point energy: 213.2 kcal/mol
Entropy at 298.15 K (vibrations below 60 cm^-1 counted as 60): 473.0 J/(mol K)
Rotational constants (GHz): 1.268, 0.657, 0.525

36
CC[C@@H]1CCC[C@@H](C(C)(C)C)C1
H 0.20 -3.08 1.67
C 0.98 0.42 0.12
H -1.22 1.27 2.65
H -1.85 2.75 1.93
C 1.74 -1.88 0.76
C -2.89 0.70 0.53
H -3.08 0.08 1.40
H -1.52 1.70 -1.64
H 1.11 1.23 -0.59
H -0.37 2.68 -0.72
H 2.94 -0.38 -0.20
C -0.61 -1.12 1.26
H -2.10 2.98 -0.56
C 0.28 -2.30 0.90
H 2.94 0.27 -2.62
H -0.79 -0.41 -0.74
H 1.22 0.62 -2.71
H -0.07 -2.75 -0.03
C -0.49 0.01 0.23
H 2.36 -2.73 0.48
C -1.45 1.20 0.48
C 1.70 -1.24 -1.69
H -1.64 -1.46 1.34
H -3.14 0.12 -0.37
H 1.31 0.80 1.09
H 0.69 -1.64 -1.82
H -0.32 -0.74 2.24
H 2.10 -1.53 1.73
C 1.96 -0.18 -2.75
H 2.38 -2.09 -1.85
H -3.58 1.55 0.58
H 1.92 -0.61 -3.75
C 1.90 -0.75 -0.26
H -0.14 2.36 1.78
C -1.14 1.93 1.79
C -1.35 2.20 -0.68